Calculated positions (Å) and forces (eV/Å, ±0.009), one bond to hydrogen stretched or pressed. Atoms in the order of the SMILES, hydrogens last

| molecule | bond | relaxed length (Å) | length (Å) | force on H, away from its neighbour (eV/Å) | energy above the relaxed shape (eV) |
| --- | --- | --- | --- | --- | --- |
| O=CCC(=O)O/N=C/[C@H]1CO1 | C8–H15 | 1.08 | 1.19 | -2.73 | 0.16 |
| CC(=O)c1ccc(CC#N)cc1 | C1–H13 | 1.09 | 0.96 | 6.36 | 0.36 |

O=CCC(=O)O/N=C/[C@H]1CO1:

atom x y z Fx Fy Fz
O1 0.73 -0.99 -2.42 0.03 0.01 0.02
C2 1.73 -0.46 -2.00 -0.02 -0.01 -0.03
C3 2.41 -0.83 -0.71 0.02 -0.02 -0.02
C4 1.66 -1.88 0.07 0.02 0.01 0.00
O5 2.02 -3.01 0.20 0.00 0.00 0.00
O6 0.50 -1.50 0.68 0.02 -0.01 -0.01
N7 0.16 -0.15 0.46 -0.12 -0.10 0.09
C8 -1.00 0.07 0.95 -1.30 -1.79 1.13
C9 -1.56 1.42 0.82 -0.10 -0.04 0.08
C10 -3.01 1.60 0.76 -0.01 0.01 0.01
O11 -2.29 1.88 1.96 0.01 0.00 -0.03
H12 2.24 0.33 -2.58 -0.01 0.00 0.01
H13 3.40 -1.24 -0.95 -0.02 0.01 0.01
H14 2.55 0.08 -0.12 0.00 0.01 0.01
H15 -1.63 -0.78 1.50 1.45 1.94 -1.25
H16 -0.91 2.16 0.37 0.02 -0.01 -0.01
H17 -3.65 0.74 0.80 0.01 0.00 -0.01
H18 -3.40 2.47 0.25 0.00 -0.01 0.01

CC(=O)c1ccc(CC#N)cc1:

atom x y z Fx Fy Fz
C1 2.63 2.40 0.09 -2.89 3.73 3.78
C2 1.87 1.61 1.12 -0.06 0.08 0.05
O3 2.11 1.72 2.31 -0.01 -0.02 0.04
C4 0.80 0.67 0.65 0.02 0.00 0.02
C5 0.07 -0.04 1.61 0.01 0.01 0.00
C6 -0.93 -0.91 1.22 -0.01 -0.01 0.02
C7 -1.22 -1.10 -0.13 0.00 0.00 0.00
C8 -2.32 -2.08 -0.50 -0.01 -0.01 0.01
C9 -2.57 -2.17 -1.94 0.00 0.00 0.02
N10 -2.75 -2.23 -3.07 0.00 0.00 -0.02
C11 -0.50 -0.40 -1.09 0.02 -0.01 -0.02
C12 0.51 0.48 -0.69 -0.01 0.00 0.01
H13 3.09 1.81 -0.51 3.05 -3.91 -3.99
H14 1.95 3.01 -0.50 -0.04 0.07 0.07
H15 3.35 3.03 0.60 -0.07 0.05 0.05
H16 0.30 0.11 2.66 0.00 0.00 0.00
H17 -1.49 -1.46 1.97 0.01 0.01 -0.01
H18 -2.06 -3.07 -0.14 0.00 0.00 0.00
H19 -3.25 -1.79 -0.01 0.00 0.01 -0.01
H20 -0.71 -0.53 -2.14 -0.01 0.00 0.00
H21 1.06 1.02 -1.45 0.00 0.00 -0.01